## Calculated bonds broken and formed (gas phase, 298.15 K, bond dissociation enthalpies in kcal/mol, ±0.6 kcal/mol)

CC(C)c1ccnc(N)c1 + ClCl -> Cl + CC(C)c1cc(N)ncc1Cl
Broken: H-C in CC(C)c1ccnc(N)c1 113.9, Cl-Cl in ClCl 57.8
Formed: H-Cl in Cl 103.0, C-Cl in CC(C)c1cc(N)ncc1Cl 97.2
ΔH = 171.7 - 200.2 = -28.5 kcal/mol

c1ccc(Cc2cncs2)cc1 + S -> Sc1cncs1 + Cc1ccccc1
Broken: C-C in c1ccc(Cc2cncs2)cc1 96.8, S-H in S 90.9
Formed: C-S in Sc1cncs1 92.3, C-H in Cc1ccccc1 89.5
ΔH = 187.7 - 181.8 = 5.9 kcal/mol

COCC1CN1 + ClCl -> ClC1CN1 + COCCl
Broken: C-C in COCC1CN1 93.1, Cl-Cl in ClCl 57.8
Formed: C-Cl in ClC1CN1 89.7, C-Cl in COCCl 83.4
ΔH = 150.9 - 173.1 = -22.2 kcal/mol

SC1COC(Cc2ccccc2)C1 + CCl -> C + SC1COC(Cc2cccc(Cl)c2)C1
Broken: H-C in SC1COC(Cc2ccccc2)C1 112.6, C-Cl in CCl 83.6
Formed: H-C in C 104.7, C-Cl in SC1COC(Cc2cccc(Cl)c2)C1 96.8
ΔH = 196.2 - 201.5 = -5.3 kcal/mol